# Conformers, computed (isolated molecules, atoms numbered as in the SMILES, hydrogens last, ±0.004 eV)

## CC(=O)[C@@H]1C[C@H]2CCC[C@@H]1C2

conformer: shape, relative energy (eV)
1: C1-C2-C4-C5 -159°; C5 on C6 axial; C4 on C10 axial, 0.000
2: C1-C2-C4-C5 -76°; C5 on C6 axial; C4 on C10 axial, 0.025
3: C1-C2-C4-C5 68°; C5 on C6 axial; C4 on C10 axial, 0.100
4: C1-C2-C4-C5 -157°, 0.260

## CC(=O)C[C@@H]1C[C@@H]2CCC[C@H]1C2

1: C1-C2-C4-C5 170°; C2-C4-C5-C6 -67°; C6 on C7 axial; C5 on C11 axial, 0.000
2: C1-C2-C4-C5 -171°; C2-C4-C5-C6 -174°; C6 on C7 axial; C5 on C11 axial, 0.003
3: C1-C2-C4-C5 63°; C2-C4-C5-C6 179°; C6 on C7 axial; C5 on C11 axial, 0.021
4: C1-C2-C4-C5 124°; C2-C4-C5-C6 55°; C6 on C7 axial; C5 on C11 axial, 0.203

## CC(C)(C)[C@@H]1C[C@H]2CCC[C@@H]1C2

1: C1-C2-C5-C6 -173°; C6 on C7 axial; C5 on C11 axial, 0.000
2: C1-C2-C5-C6 -173°, 0.222

## CC[C@@H]1C[C@@H]2CCC[C@H]1C2

1: C1-C2-C3-C4 -176°; C4 on C5 axial; C3 on C9 axial, 0.000
2: C1-C2-C3-C4 52°; C4 on C5 axial; C3 on C9 axial, 0.182
3: C1-C2-C3-C4 178°, 0.247
4: C1-C2-C3-C4 -68°, 0.263

## CC[C@@H]1C[C@H]2CCC[C@@H]1C2

1: C1-C2-C3-C4 -65°; C4 on C5 axial; C3 on C9 axial, 0.000
2: C1-C2-C3-C4 66°; C4 on C5 axial; C3 on C9 axial, 0.059
3: C1-C2-C3-C4 -64°, 0.248
4: C1-C2-C3-C4 64°, 0.297

## COC(=O)[C@@H]1C[C@@H]2CCC[C@H]1C2

1: C1-O2-C3-O4 1°; O2-C3-C5-C6 -175°; C6 on C7 axial; C5 on C11 axial, 0.000
2: C1-O2-C3-O4 0°; O2-C3-C5-C6 -25°; C6 on C7 axial; C5 on C11 axial, 0.053
3: C1-O2-C3-O4 1°; O2-C3-C5-C6 -30°; C6 on C7 axial; C5 on C11 axial, 0.054